## Vibrations (calculated, gas phase, harmonic)

### CCc1ncccc1C(C)C, C10H15N

Vibrational wavenumbers, cm⁻¹: 47, 86, 103, 145, 200, 228, 257, 274, 285, 308, 355, 402, 483, 493, 566, 569, 603, 717, 791, 796, 819, 831, 915, 934, 961, 977, 991, 995, 1042, 1074, 1088, 1110, 1118, 1150, 1171, 1211, 1257, 1266, 1292, 1325, 1344, 1358, 1379, 1402, 1409, 1422, 1474, 1488, 1492, 1498, 1501, 1505, 1513, 1517, 1519, 1619, 1635, 3030, 3036, 3036, 3056, 3068, 3103, 3105, 3112, 3115, 3118, 3119, 3128, 3172, 3190, 3208
Zero-point energy: 6.255 eV
Entropy at 298.15 K (vibrations below 60 cm^-1 counted as 60): 431.6 J/(mol K)
Rotational constants (GHz): 1.304, 1.044, 0.694

### CO/C(CC(F)(F)F)=N/CC(N)=O, C6H9F3N2O2

Vibrational wavenumbers, cm⁻¹: 28, 36, 48, 60, 92, 125, 189, 200, 236, 255, 275, 310, 332, 385, 460, 483, 531, 536, 541, 568, 573, 668, 690, 752, 866, 876, 898, 943, 1000, 1048, 1101, 1113, 1146, 1185, 1190, 1229, 1259, 1275, 1310, 1334, 1366, 1393, 1401, 1462, 1475, 1486, 1494, 1510, 1598, 1744, 1773, 3046, 3056, 3094, 3102, 3134, 3162, 3176, 3600, 3747
Zero-point energy: 4.462 eV
Entropy at 298.15 K (vibrations below 60 cm^-1 counted as 60): 491.7 J/(mol K)
Rotational constants (GHz): 1.095, 0.476, 0.359

### FC(F)(F)c1ccc([C@H]2O[C@H]2[C@H]2CO2)cc1, C11H9F3O2

Vibrational wavenumbers, cm⁻¹: 3, 37, 54, 58, 102, 137, 190, 221, 263, 274, 309, 400, 404, 415, 436, 473, 507, 575, 586, 612, 642, 675, 749, 770, 801, 837, 858, 866, 872, 897, 910, 978, 995, 998, 1037, 1057, 1090, 1095, 1116, 1127, 1158, 1166, 1179, 1183, 1201, 1207, 1230, 1274, 1288, 1335, 1339, 1359, 1379, 1423, 1450, 1480, 1532, 1563, 1631, 1671, 3116, 3127, 3135, 3138, 3180, 3197, 3211, 3214, 3218
Zero-point energy: 4.960 eV
Entropy at 298.15 K (vibrations below 60 cm^-1 counted as 60): 493.0 J/(mol K)
Rotational constants (GHz): 1.181, 0.257, 0.242

### C/C(C#N)=C\O, C4H5NO

Vibrational wavenumbers, cm⁻¹: 109, 166, 191, 263, 306, 437, 527, 533, 566, 799, 894, 1020, 1070, 1191, 1206, 1322, 1394, 1429, 1497, 1501, 1733, 2270, 3052, 3118, 3159, 3193, 3878
Zero-point energy: 2.283 eV
Entropy at 298.15 K (vibrations below 60 cm^-1 counted as 60): 335.1 J/(mol K)
Rotational constants (GHz): 7.451, 2.374, 1.821

### COC(CCCO)OC, C6H14O3

Vibrational wavenumbers, cm⁻¹: 38, 82, 95, 108, 161, 177, 206, 247, 277, 315, 356, 439, 486, 512, 576, 624, 792, 859, 917, 962, 1024, 1032, 1090, 1125, 1127, 1140, 1168, 1186, 1188, 1198, 1231, 1257, 1262, 1301, 1359, 1393, 1401, 1413, 1425, 1467, 1476, 1480, 1483, 1488, 1499, 1505, 1514, 1518, 1524, 2935, 2995, 3002, 3022, 3026, 3046, 3060, 3074, 3092, 3096, 3114, 3146, 3157, 3726
Zero-point energy: 5.579 eV
Entropy at 298.15 K (vibrations below 60 cm^-1 counted as 60): 429.2 J/(mol K)
Rotational constants (GHz): 2.308, 1.085, 0.800